Bonds broken and formed, calculated (isolated molecules, 298.15 K, bond dissociation enthalpies in kcal/mol, machine-learned potential, ±0.5 kcal/mol):

CC(C)CN=CCC=O + F (hydrogen fluoride) -> CC(C)CF + N=CCC=O
Broken: C-N in CC(C)CN=CCC=O 77.0, F-H in F (hydrogen fluoride) 136.3
Formed: C-F in CC(C)CF 113.2, N-H in N=CCC=O 90.4
ΔH = 213.3 - 203.6 = 9.7 kcal/mol